Computed conformers (isolated molecules, atoms numbered as in the SMILES, hydrogens last, ±0.1 kcal/mol)

CC(=O)NC[C@@H](N=O)B(O)O

{"conformer": "1", "shape": "C1-C2-N4-C5 179°; C2-N4-C5-C6 74°; N4-C5-C6-N7 118°; C5-C6-N7-O8 -149°; C5-C6-B9-O10 50°; hydrogen bond O10-H···O3 1.79 Å", "relative_energy_kcal_per_mol": 0.00}
{"conformer": "2", "shape": "C1-C2-N4-C5 -177°; C2-N4-C5-C6 72°; N4-C5-C6-N7 65°; C5-C6-N7-O8 5°; C5-C6-B9-O10 24°", "relative_energy_kcal_per_mol": 1.37}
{"conformer": "3", "shape": "C1-C2-N4-C5 179°; C2-N4-C5-C6 -84°; N4-C5-C6-N7 -68°; C5-C6-N7-O8 86°; C5-C6-B9-O10 88°; hydrogen bond O11-H···O8 2.00 Å", "relative_energy_kcal_per_mol": 3.08}
{"conformer": "4", "shape": "C1-C2-N4-C5 172°; C2-N4-C5-C6 -77°; N4-C5-C6-N7 -60°; C5-C6-N7-O8 -155°; C5-C6-B9-O10 84°", "relative_energy_kcal_per_mol": 5.23}
{"conformer": "5", "shape": "C1-C2-N4-C5 -173°; C2-N4-C5-C6 80°; N4-C5-C6-N7 61°; C5-C6-N7-O8 151°; C5-C6-B9-O10 132°", "relative_energy_kcal_per_mol": 8.23}

CCCCO[C@@H]1CC[C@@H](OCc2ccccc2)C[C@@H]1NN

{"conformer": "1", "shape": "C1-C2-C3-C4 180°; C2-C3-C4-O5 -63°; C3-C4-O5-C6 -175°; C4-O5-C6-C7 -69°; C8-C9-O10-C11 -160°; O5 on C6 axial; O10 on C9 axial; N20 on C19 equatorial", "relative_energy_kcal_per_mol": 0.00}
{"conformer": "2", "shape": "C1-C2-C3-C4 60°; C2-C3-C4-O5 56°; C3-C4-O5-C6 -179°; C4-O5-C6-C7 -77°; C8-C9-O10-C11 -163°; O5 on C6 axial; O10 on C9 axial; N20 on C19 equatorial", "relative_energy_kcal_per_mol": 0.29}
{"conformer": "3", "shape": "C1-C2-C3-C4 180°; C2-C3-C4-O5 -177°; C3-C4-O5-C6 -82°; C4-O5-C6-C7 -81°; C8-C9-O10-C11 -161°; O5 on C6 axial; O10 on C9 axial; N20 on C19 equatorial", "relative_energy_kcal_per_mol": 1.82}
{"conformer": "4", "shape": "C1-C2-C3-C4 -178°; C2-C3-C4-O5 63°; C3-C4-O5-C6 -178°; C4-O5-C6-C7 -76°; C8-C9-O10-C11 -161°; O5 on C6 equatorial; O10 on C9 equatorial; N20 on C19 axial; hydrogen bond N21-H···O5 2.09 Å", "relative_energy_kcal_per_mol": 2.63}
{"conformer": "5", "shape": "C1-C2-C3-C4 -68°; C2-C3-C4-O5 174°; C3-C4-O5-C6 65°; C4-O5-C6-C7 -170°; C8-C9-O10-C11 -78°; O5 on C6 axial; O10 on C9 axial; N20 on C19 equatorial", "relative_energy_kcal_per_mol": 7.52}

CCCCO[C@@H]1CC[C@@H](OCc2ccccc2)C[C@H]1NN

{"conformer": "1", "shape": "C1-C2-C3-C4 180°; C2-C3-C4-O5 -66°; C3-C4-O5-C6 174°; C4-O5-C6-C7 -83°; C8-C9-O10-C11 -150°; O5 on C6 equatorial; O10 on C9 equatorial; N20 on C19 equatorial", "relative_energy_kcal_per_mol": 0.00}
{"conformer": "2", "shape": "C1-C2-C3-C4 -179°; C2-C3-C4-O5 -178°; C3-C4-O5-C6 -83°; C4-O5-C6-C7 -84°; C8-C9-O10-C11 -171°; O5 on C6 axial; O10 on C9 axial; N20 on C19 axial; hydrogen bond N20-H···O10 2.24 Å", "relative_energy_kcal_per_mol": 1.27}
{"conformer": "3", "shape": "C1-C2-C3-C4 176°; C2-C3-C4-O5 -62°; C3-C4-O5-C6 -76°; C4-O5-C6-C7 -124°; C8-C9-O10-C11 -88°; O5 on C6 axial; O10 on C9 axial; N20 on C19 axial; hydrogen bond N20-H···O10 2.18 Å", "relative_energy_kcal_per_mol": 1.96}
{"conformer": "4", "shape": "C1-C2-C3-C4 180°; C2-C3-C4-O5 176°; C3-C4-O5-C6 72°; C4-O5-C6-C7 -113°; C8-C9-O10-C11 -170°; O5 on C6 equatorial; O10 on C9 equatorial; N20 on C19 equatorial; hydrogen bond N21-H···O5 2.12 Å", "relative_energy_kcal_per_mol": 2.10}
{"conformer": "5", "shape": "C1-C2-C3-C4 65°; C2-C3-C4-O5 174°; C3-C4-O5-C6 168°; C4-O5-C6-C7 52°; C8-C9-O10-C11 -101°; O5 on C6 equatorial; O10 on C9 equatorial; N20 on C19 equatorial; hydrogen bond N20-H···O5 2.29 Å", "relative_energy_kcal_per_mol": 2.79}

C#CC[C@@](O)(Cc1ccc(F)cc1)OC

{"conformer": "1", "shape": "C2-C3-C4-O5 52°; C3-C4-O5-H19 -47°; C3-C4-C6-C7 -52°; C4-C6-C7-C8 -72°; C3-C4-O14-C15 179°", "relative_energy_kcal_per_mol": 0.00}
{"conformer": "2", "shape": "C2-C3-C4-O5 -67°; C3-C4-O5-H19 170°; C3-C4-C6-C7 -172°; C4-C6-C7-C8 95°; C3-C4-O14-C15 62°", "relative_energy_kcal_per_mol": 0.19}
{"conformer": "3", "shape": "C2-C3-C4-O5 49°; C3-C4-O5-H19 -48°; C3-C4-C6-C7 52°; C4-C6-C7-C8 69°; C3-C4-O14-C15 173°", "relative_energy_kcal_per_mol": 0.19}
{"conformer": "4", "shape": "C2-C3-C4-O5 -66°; C3-C4-O5-H19 174°; C3-C4-C6-C7 56°; C4-C6-C7-C8 77°; C3-C4-O14-C15 55°", "relative_energy_kcal_per_mol": 0.72}
{"conformer": "5", "shape": "C2-C3-C4-O5 38°; C3-C4-O5-H19 -35°; C3-C4-C6-C7 52°; C4-C6-C7-C8 -107°; C3-C4-O14-C15 60°", "relative_energy_kcal_per_mol": 1.78}